# Calculated enthalpies of isomers (gas phase, 298.15 K, ±1.9 kJ/mol)

## C5H8BrF3S

isomer: ΔH relative to the lowest isomer listed (kJ/mol)
- CS[C@@H](Br)CCC(F)(F)F: 7
- FC(F)(F)CC[C@@H](S)CBr: 0

## C7H11NO6S

- COCOC(=O)[C@H]1[C@H](O)SC[C@@H]1[N+](=O)[O-]: 333
- CC(=O)NCC(=O)OC(=O)CS(C)(=O)=O: 0

## C6H8O4

- COC(=O)/C=C/OCC=O: 33
- C=C[C@@H](O)O/C=C/C(=O)O: 0